Calculated conformers (gas phase, atoms numbered as in the SMILES, hydrogens last, machine-learned potential, ±0.004 eV)

CC#CCOCc1ccccc1:

conformer	shape	relative energy (eV)
1	C3-C4-O5-C6 62°; C4-O5-C6-C7 63°; O5-C6-C7-C8 -116°	0.000
2	C3-C4-O5-C6 -67°; C4-O5-C6-C7 176°; O5-C6-C7-C8 132°	0.045
3	C3-C4-O5-C6 65°; C4-O5-C6-C7 177°; O5-C6-C7-C8 -31°	0.047
4	C3-C4-O5-C6 67°; C4-O5-C6-C7 -85°; O5-C6-C7-C8 -43°	0.062
5	C3-C4-O5-C6 180°; C4-O5-C6-C7 -177°; O5-C6-C7-C8 30°	0.093

O=C(O)[C@H]1CC(=O)N(F)C1:

conformer	shape	relative energy (eV)
1	O1-C2-O3-H11 0°; O1-C2-C4-C5 -4°	0.000
2	O1-C2-O3-H11 -1°; O1-C2-C4-C5 10°	0.019
3	O1-C2-O3-H11 0°; O1-C2-C4-C5 -133°	0.033
4	O1-C2-O3-H11 0°; O1-C2-C4-C5 128°	0.050
5	O1-C2-O3-H11 180°; O1-C2-C4-C5 108°	0.201

COC(=O)[C@@H]1[C@H]2[C@H](c3ccc(F)cc3)[C@@H]12:

conformer	shape	relative energy (eV)
1	C1-O2-C3-O4 0°; O2-C3-C5-C6 -148°; C6-C7-C8-C9 -35°	0.000
2	C1-O2-C3-O4 0°; O2-C3-C5-C6 37°; C6-C7-C8-C9 146°	0.039
3	C1-O2-C3-O4 0°; O2-C3-C5-C6 -145°; C6-C7-C8-C9 -139°	0.092
4	C1-O2-C3-O4 0°; O2-C3-C5-C6 -146°; C6-C7-C8-C9 -119°	0.093

CC(=O)c1ncccc1S:

conformer	shape	relative energy (eV)
1	C1-C2-C4-N5 0°; C8-C9-S10-H17 -180°	0.000
2	C1-C2-C4-N5 1°; C8-C9-S10-H17 0°	0.020